# Electron affinities of radicals, calculated (gas phase, 298.15 K, machine-learned potential, ±0.02 eV)

| radical | anion | electron affinity (eV) |
| --- | --- | --- |
| NC(=O)[C]1OC1C1CC1 | NC(=O)[C-]1OC1C1CC1 | 1.525 |
| NC(=O)[C]1OC1CCl | NC(=O)[C-]1OC1CCl | 1.864 |
| NC(=O)[C]1OC1F | NC(=O)[C-]1OC1F | 2.017 |
| N#Cc1ccc(C2OC2[S])cc1 | N#Cc1ccc(C2OC2[S-])cc1 | 2.936 |
| [NH]C(=O)C1OC1C1CC1 | [NH-]C(=O)C1OC1C1CC1 | 3.017 |
| [NH]C(=O)C1OC1CCl | [NH-]C(=O)C1OC1CCl | 3.363 |
| [NH]C(=O)C1OC1F | [NH-]C(=O)C1OC1F | 3.423 |